Conformers, computed (isolated molecules, atoms numbered as in the SMILES, hydrogens last, machine-learned potential, ±0.4 kJ/mol)

C#C[C@@H](O)[C@@H](O)CCCO:

conformer	shape	relative energy (kJ/mol)
1	C2-C3-O4-H13 79°; C2-C3-C5-O6 -70°; C3-C5-O6-H15 -173°; C3-C5-C7-C8 165°; C5-C7-C8-C9 72°; hydrogen bond O4-H···O6 2.15 Å; hydrogen bond O6-H···O10 1.81 Å	0.0
2	C2-C3-O4-H13 75°; C2-C3-C5-O6 -66°; C3-C5-O6-H15 -158°; C3-C5-C7-C8 -171°; C5-C7-C8-C9 -53°; hydrogen bond O4-H···O6 2.23 Å; hydrogen bond O6-H···O10 1.99 Å	1.8
3	C2-C3-O4-H13 -51°; C2-C3-C5-O6 59°; C3-C5-O6-H15 -60°; C3-C5-C7-C8 -48°; C5-C7-C8-C9 -67°; hydrogen bond O10-H···O6 1.88 Å	3.3
4	C2-C3-O4-H13 76°; C2-C3-C5-O6 -67°; C3-C5-O6-H15 -156°; C3-C5-C7-C8 -172°; C5-C7-C8-C9 -50°; hydrogen bond O4-H···O6 2.22 Å; hydrogen bond O6-H···O10 1.99 Å	6.5
5	C2-C3-O4-H13 -38°; C2-C3-C5-O6 -63°; C3-C5-O6-H15 -47°; C3-C5-C7-C8 176°; C5-C7-C8-C9 179°; hydrogen bond O6-H···O4 2.25 Å	9.2

C#C[C@@H](O)[C@H](O)CCCO:

conformer	shape	relative energy (kJ/mol)
1	C2-C3-O4-H13 33°; C2-C3-C5-O6 -173°; C3-C5-O6-H15 44°; C3-C5-C7-C8 -164°; C5-C7-C8-C9 -68°; hydrogen bond O6-H···O4 2.12 Å; hydrogen bond O10-H···O6 1.87 Å	0.0
2	C2-C3-O4-H13 166°; C2-C3-C5-O6 -176°; C3-C5-O6-H15 160°; C3-C5-C7-C8 167°; C5-C7-C8-C9 54°; hydrogen bond O4-H···O6 2.13 Å; hydrogen bond O6-H···O10 1.98 Å	1.2
3	C2-C3-O4-H13 78°; C2-C3-C5-O6 -48°; C3-C5-O6-H15 53°; C3-C5-C7-C8 105°; C5-C7-C8-C9 -69°; hydrogen bond O4-H···O10 1.79 Å; hydrogen bond O10-H···O6 1.91 Å	5.6
4	C2-C3-O4-H13 72°; C2-C3-C5-O6 -62°; C3-C5-O6-H15 65°; C3-C5-C7-C8 -55°; C5-C7-C8-C9 -63°	8.6
5	C2-C3-O4-H13 72°; C2-C3-C5-O6 -65°; C3-C5-O6-H15 66°; C3-C5-C7-C8 -178°; C5-C7-C8-C9 179°	10.4

C#C[C@@H](O)[C@@H](O)CCCl:

conformer	shape	relative energy (kJ/mol)
1	C2-C3-O4-H12 76°; C2-C3-C5-O6 -63°; C3-C5-O6-H14 63°; C3-C5-C7-C8 174°; C5-C7-C8-Cl9 -68°	0.0
2	C2-C3-O4-H12 -61°; C2-C3-C5-O6 176°; C3-C5-O6-H14 50°; C3-C5-C7-C8 177°; C5-C7-C8-Cl9 -68°	1.8
3	C2-C3-O4-H12 73°; C2-C3-C5-O6 -63°; C3-C5-O6-H14 65°; C3-C5-C7-C8 174°; C5-C7-C8-Cl9 179°	2.2
4	C2-C3-O4-H12 174°; C2-C3-C5-O6 176°; C3-C5-O6-H14 171°; C3-C5-C7-C8 160°; C5-C7-C8-Cl9 62°	3.3
5	C2-C3-O4-H12 -44°; C2-C3-C5-O6 59°; C3-C5-O6-H14 -64°; C3-C5-C7-C8 -180°; C5-C7-C8-Cl9 -66°	3.5

18
C#C[C@@H](O)[C@@H](O)CCCl conformer 1, 0.0 kJ/mol
C -1.1002 1.6850 -2.2204
C -0.2946 1.5766 -1.3294
C 0.6210 1.4116 -0.1863
O 0.6104 2.5465 0.6514
C 0.2402 0.1630 0.6119
O -1.0628 0.3345 1.1538
C 0.3540 -1.1173 -0.1950
C 0.1067 -2.3551 0.6410
Cl 1.4222 -2.6074 1.8277
H -1.7845 1.8085 -3.0232
H 1.6416 1.3076 -0.5543
H -0.2088 2.5023 1.1558
H 0.9057 0.1207 1.4732
H -1.6745 0.4133 0.4134
H 1.3428 -1.1767 -0.6532
H -0.3808 -1.0961 -1.0050
H -0.8131 -2.2673 1.2107
H 0.0745 -3.2497 0.0279

18
C#C[C@@H](O)[C@@H](O)CCCl conformer 2, 1.8 kJ/mol
C -1.4412 2.3086 1.5033
C -0.8189 1.2769 1.4879
C -0.0544 0.0271 1.4804
O -0.8913 -1.1162 1.6339
C 0.7112 -0.1849 0.1754
O 1.4904 -1.3612 0.2907
C -0.2074 -0.2451 -1.0358
C 0.5614 -0.3911 -2.3304
Cl 1.5122 1.0844 -2.6931
H -1.9884 3.2187 1.5130
H 0.6835 0.0578 2.2862
H -1.3382 -1.0564 2.4802
H 1.4160 0.6381 0.0595
H 0.8994 -2.0527 0.6049
H -0.8309 0.6486 -1.0735
H -0.8699 -1.1075 -0.9312
H -0.1055 -0.5355 -3.1740
H 1.2721 -1.2098 -2.2774

18
C#C[C@@H](O)[C@@H](O)CCCl conformer 3, 2.2 kJ/mol
C -0.0932 1.7633 -2.3854
C -0.3443 0.6767 -1.9268
C -0.5708 -0.6479 -1.3243
O -0.0978 -1.6857 -2.1546
C 0.1081 -0.7205 0.0466
O 1.5130 -0.5874 -0.1215
C -0.4505 0.2838 1.0400
C 0.1398 0.0735 2.4178
Cl -0.4947 1.2850 3.5663
H 0.0985 2.7154 -2.8154
H -1.6416 -0.8124 -1.2068
H 0.8634 -1.6618 -2.0979
H -0.0372 -1.7381 0.4119
H 1.6782 0.2990 -0.4617
H -1.5364 0.1845 1.0885
H -0.2349 1.2971 0.6961
H 1.2193 0.1785 2.4086
H -0.1190 -0.9029 2.8186

18
C#C[C@@H](O)[C@@H](O)CCCl conformer 4, 3.3 kJ/mol
C -0.5928 1.7926 -2.5337
C -0.7668 1.5732 -1.3623
C -0.9248 1.3044 0.0658
O -2.2048 0.7464 0.2940
C 0.1684 0.3701 0.5862
O -0.0935 0.2976 1.9804
C 0.1337 -0.9964 -0.0875
C 1.4270 -1.7729 0.0183
Cl 1.8705 -2.1625 1.7192
H -0.4582 1.9947 -3.5671
H -0.8219 2.2476 0.6114
H -2.2146 0.5079 1.2271
H 1.1373 0.8501 0.4039
H 0.4666 -0.3880 2.3557
H -0.0550 -0.8533 -1.1544
H -0.6966 -1.5742 0.3163
H 1.3602 -2.7285 -0.4915
H 2.2650 -1.2089 -0.3818

C#C[C@@H](O)[C@H](O)CCCl:

conformer	shape	relative energy (kJ/mol)
1	C2-C3-O4-H12 70°; C2-C3-C5-O6 -65°; C3-C5-O6-H14 71°; C3-C5-C7-C8 -180°; C5-C7-C8-Cl9 65°	0.0
2	C2-C3-O4-H12 -52°; C2-C3-C5-O6 -177°; C3-C5-O6-H14 53°; C3-C5-C7-C8 -178°; C5-C7-C8-Cl9 68°	1.5
3	C2-C3-O4-H12 -53°; C2-C3-C5-O6 -176°; C3-C5-O6-H14 50°; C3-C5-C7-C8 -180°; C5-C7-C8-Cl9 179°; hydrogen bond O6-H···O4 2.19 Å	3.3
4	C2-C3-O4-H12 71°; C2-C3-C5-O6 -63°; C3-C5-O6-H14 64°; C3-C5-C7-C8 -179°; C5-C7-C8-Cl9 178°	4.9
5	C2-C3-O4-H12 -61°; C2-C3-C5-O6 -177°; C3-C5-O6-H14 48°; C3-C5-C7-C8 69°; C5-C7-C8-Cl9 -81°; hydrogen bond O6-H···O4 2.17 Å	6.6

18
C#C[C@@H](O)[C@H](O)CCCl conformer 1, 0.0 kJ/mol
C 0.1298 -3.4470 -0.3491
C -0.4026 -2.3665 -0.2954
C -0.9715 -1.0127 -0.1929
O -1.8187 -0.8849 0.9290
C 0.1725 0.0061 -0.1381
O 0.9106 -0.1905 1.0626
C -0.3452 1.4281 -0.1163
C 0.7630 2.4567 -0.0690
Cl 1.7559 2.4207 -1.5608
H 0.5680 -4.4124 -0.4097
H -1.5887 -0.8151 -1.0696
H -1.2453 -0.9093 1.7027
H 0.8151 -0.1418 -1.0097
H 1.3949 -1.0170 0.9803
H -0.9712 1.5590 0.7680
H -0.9705 1.5967 -0.9939
H 0.3641 3.4630 0.0048
H 1.4398 2.2669 0.7572

18
C#C[C@@H](O)[C@H](O)CCCl conformer 2, 1.5 kJ/mol
C -1.7527 1.3596 2.1381
C -1.1910 0.4072 1.6592
C -0.5216 -0.7577 1.0765
O -1.4008 -1.8728 0.9761
C -0.0476 -0.4920 -0.3498
O 0.5330 -1.6714 -0.8712
C 1.0066 0.5912 -0.4108
C 1.4531 0.8865 -1.8269
Cl 0.1404 1.6500 -2.7762
H -2.2491 2.2005 2.5553
H 0.3493 -1.0210 1.6849
H -1.8093 -2.0219 1.8306
H -0.9216 -0.2002 -0.9401
H -0.1127 -2.3750 -0.7622
H 1.8817 0.2528 0.1508
H 0.6316 1.5011 0.0563
H 2.2827 1.5858 -1.8400
H 1.7282 -0.0227 -2.3508

18
C#C[C@@H](O)[C@H](O)CCCl conformer 3, 3.3 kJ/mol
C -1.6208 -1.0866 2.4088
C -0.6561 -1.0610 1.6871
C 0.5153 -1.0483 0.8088
O 0.8864 -2.3638 0.4099
C 0.2472 -0.2963 -0.4928
O 1.3845 -0.3914 -1.3261
C -0.0308 1.1734 -0.2526
C -0.2947 1.8914 -1.5584
Cl -0.6478 3.6184 -1.2634
H -2.4724 -1.1076 3.0430
H 1.3512 -0.5603 1.3189
H 0.9850 -2.9077 1.1933
H -0.6172 -0.7722 -0.9712
H 1.6270 -1.3212 -1.3653
H 0.8302 1.6252 0.2422
H -0.8933 1.2775 0.4050
H 0.5663 1.8506 -2.2156
H -1.1600 1.4800 -2.0715

18
C#C[C@@H](O)[C@H](O)CCCl conformer 4, 4.9 kJ/mol
C -1.6831 1.7269 2.5305
C -1.4839 1.3385 1.4064
C -1.1459 0.8402 0.0626
O -0.7826 1.8885 -0.8077
C -0.0196 -0.1936 0.1884
O 1.1430 0.4430 0.7026
C 0.3436 -0.7942 -1.1542
C 1.4418 -1.8258 -1.0115
Cl 1.8133 -2.5690 -2.5930
H -1.8944 2.0849 3.5078
H -2.0233 0.3658 -0.3767
H 0.0758 2.2076 -0.5098
H -0.3547 -0.9803 0.8733
H 0.9429 0.7452 1.5939
H 0.6619 -0.0024 -1.8303
H -0.5433 -1.2596 -1.5862
H 2.3596 -1.3791 -0.6467
H 1.1487 -2.6366 -0.3493

C#C[C@@H](O)[C@@H](O)COC(C)=O:

conformer	shape	relative energy (kJ/mol)
1	C2-C3-O4-H14 175°; C2-C3-C5-O6 176°; C3-C5-O6-H16 158°; C3-C5-C7-O8 152°; C5-C7-O8-C9 75°; hydrogen bond O6-H···O11 1.86 Å	0.0
2	C2-C3-O4-H14 62°; C2-C3-C5-O6 -175°; C3-C5-O6-H16 37°; C3-C5-C7-O8 -53°; C5-C7-O8-C9 -177°; hydrogen bond O6-H···O4 2.15 Å	4.3
3	C2-C3-O4-H14 -62°; C2-C3-C5-O6 168°; C3-C5-O6-H16 87°; C3-C5-C7-O8 177°; C5-C7-O8-C9 91°; hydrogen bond O6-H···O11 2.21 Å	8.6
4	C2-C3-O4-H14 -157°; C2-C3-C5-O6 58°; C3-C5-O6-H16 74°; C3-C5-C7-O8 -69°; C5-C7-O8-C9 99°; hydrogen bond O4-H···O11 1.95 Å	8.6
5	C2-C3-O4-H14 -41°; C2-C3-C5-O6 -64°; C3-C5-O6-H16 -46°; C3-C5-C7-O8 60°; C5-C7-O8-C9 180°; hydrogen bond O6-H···O4 2.23 Å	9.7

C#C[C@@H](O)[C@H](O)COC(C)=O:

conformer	shape	relative energy (kJ/mol)
1	C2-C3-O4-H14 66°; C2-C3-C5-O6 -78°; C3-C5-O6-H16 -97°; C3-C5-C7-O8 36°; C5-C7-O8-C9 73°; hydrogen bond O6-H···O11 1.86 Å	0.0
2	C2-C3-O4-H14 69°; C2-C3-C5-O6 -65°; C3-C5-O6-H16 -156°; C3-C5-C7-O8 -151°; C5-C7-O8-C9 -77°; hydrogen bond O6-H···O11 1.87 Å	1.0
3	C2-C3-O4-H14 70°; C2-C3-C5-O6 -64°; C3-C5-O6-H16 67°; C3-C5-C7-O8 -63°; C5-C7-O8-C9 179°	3.2
4	C2-C3-O4-H14 -50°; C2-C3-C5-O6 68°; C3-C5-O6-H16 -102°; C3-C5-C7-O8 -174°; C5-C7-O8-C9 -89°; hydrogen bond O6-H···O11 2.05 Å	3.4
5	C2-C3-O4-H14 164°; C2-C3-C5-O6 -173°; C3-C5-O6-H16 -82°; C3-C5-C7-O8 66°; C5-C7-O8-C9 180°; hydrogen bond O4-H···O6 2.18 Å	4.0